## Enthalpies of isomers, calculated (isolated molecules, 298.15 K)

### C7H13BrO2Si (±0.2 kcal/mol)

isomer: enthalpy above the lowest of these (kcal/mol)
- C[Si](C)(C)[C@@H](O)/C=C/C(=O)Br: 0.0
- C[Si](C)(C)[C@@H](O)/C=C\C(=O)Br: 1.9

### C7H9NO3 (±0.5 kcal/mol)

- O=CN(CO)Cc1ccco1: 0.0
- C#CCCN(C=O)CC(=O)O: 10.5
- CC(=O)ONCc1ccco1: 26.6
- C#CCC[C@@H](CC(=O)O)N=O: 62.5

### C13H19N7O2 (±0.9 kcal/mol)

- O=C(N[C@@H]1C[C@@H]2NCNC[C@H]2N1)c1cccnc1N/C=N\O: 0.0
- CCO/C(=N/OCNc1nnn[nH]1)c1cccc(C(C)C)n1: 36.6

### C7H11BN2O2 (±0.5 kcal/mol)

- CCc1cnnc(B(O)O)c1C: 0.0
- Cc1ccc(NN)cc1B(O)O: 2.2

### C8H11NO (±0.2 kcal/mol)

- C#CC/C=C/C(=O)CCN: 0.0
- C#CC/C=C\C(=O)CCN: 1.9

### C13H11ClF3NOS (±0.3 kcal/mol)

- Cc1cccc(C#C[C@@]2(NO)S[C@H](Cl)[C@H]2C(F)(F)F)c1: 0.0
- Cc1cccc(C#C[C@@]2(NO)S[C@@H](Cl)[C@@H]2C(F)(F)F)c1: 1.3
- Cc1cccc(C#C[C@@]2(NO)S[C@@H](Cl)[C@H]2C(F)(F)F)c1: 2.9
- Cc1cccc(C#C[C@@]2(NO)S[C@H](Cl)[C@@H]2C(F)(F)F)c1: 3.4

### C10H14N4O2 (±0.3 kcal/mol)

- OCCc1nnc2c(n1)CCC[C@@H]2/C=N\O: 0.0
- OCCc1nnc2c(n1)CCC[C@@H]2/C=N/O: 0.4

### C13H15BN2O5S (±0.9 kcal/mol)

- CC(=O)c1c(S(C)(=O)=O)cn(B(O)O)c1Cc1ccccn1: 0.0
- O=C(O[C@@H]1CCCCS[C@@H]1B(O)O)c1cc2cnoc2cn1: 40.2